One bond to hydrogen stretched or pressed: computed positions (Å) and forces (kcal/mol/Å, ±0.2); atoms in the order of the SMILES, hydrogens last

molecule                                  bond    relaxed length (Å)  length (Å)  force on H, away from its neighbour (kcal/mol/Å)  energy above the relaxed shape (kcal/mol)
CC(=O)N/C=C\C=C/c1ccc([N+](=O)[O-])cc1    C5–H22  1.080               1.403       -113.7                                            24.7
C=C[C@@H](S/C=C\[N+](=O)[O-])c1ccc(C)cc1  C6–H22  1.076               1.398       -115.2                                            25.0
C#CCC/C(O)=C/SC                           C3–H12  1.090               1.309       -89.6                                             12.1
OCC[C@@H]1C[C@H]1/C=C\C(F)(F)F            C4–H18  1.082               0.953       150.5                                             8.5
C[S@@](=O)[C@@H](O)CCCO                   C7–H18  1.092               1.005       84.8                                              3.4
COC(=O)/C=C/C(=O)OCO                      C1–H12  1.087               1.196       -62.5                                             3.8

CC(=O)N/C=C\C=C/c1ccc([N+](=O)[O-])cc1

29
positions, forces
C -0.099 1.443 -2.570 0.0 0.3 -0.7
C -0.079 -0.054 -2.723 -1.4 0.0 -1.5
O -0.654 -0.642 -3.612 -0.6 2.3 -0.9
N 0.617 -0.719 -1.734 -3.7 -7.8 -6.4
C 0.668 -2.095 -1.661 -42.3 -45.2 -74.9
C 1.260 -2.799 -0.679 -2.7 -4.4 -4.4
C 2.012 -2.283 0.460 0.2 0.7 0.3
C 1.788 -1.233 1.279 0.5 0.5 0.3
C 0.632 -0.337 1.374 -0.4 0.4 0.1
C -0.660 -0.706 0.973 0.7 0.2 0.2
C -1.723 0.174 1.100 -0.5 0.7 0.2
C -1.488 1.435 1.628 -0.1 -0.5 0.0
N -2.608 2.374 1.755 -0.4 -0.8 -0.4
O -2.374 3.470 2.241 0.0 0.7 0.2
O -3.705 2.002 1.364 0.4 0.2 0.1
C -0.229 1.835 2.049 0.7 0.1 0.2
C 0.821 0.938 1.927 -0.4 -0.6 -0.4
H -0.996 1.723 -2.017 0.0 -0.2 0.0
H -0.149 1.896 -3.555 -0.1 -0.1 0.5
H 0.769 1.819 -2.031 0.1 -0.1 0.1
H 1.064 -0.177 -1.015 0.9 -0.4 1.0
H 0.046 -2.730 -2.747 49.6 54.1 86.9
H 1.289 -3.871 -0.820 0.4 0.2 0.5
H 2.915 -2.845 0.676 -0.4 0.1 -0.3
H 2.571 -1.018 1.998 -0.3 -0.2 -0.1
H -0.830 -1.691 0.566 -0.1 -0.4 -0.2
H -2.722 -0.100 0.800 -0.1 -0.1 0.0
H -0.090 2.820 2.465 -0.2 0.0 0.0
H 1.809 1.226 2.259 0.1 0.2 0.1

C=C[C@@H](S/C=C\[N+](=O)[O-])c1ccc(C)cc1

29
positions, forces
C 0.049 -3.348 -0.195 0.0 0.0 0.2
C -0.139 -2.142 0.340 -0.2 -0.1 -0.2
C -0.227 -0.890 -0.471 0.1 -0.1 -0.2
S -1.896 -0.118 -0.342 0.6 1.2 0.5
C -2.842 -1.422 -0.947 -2.8 -5.5 -2.2
C -4.166 -1.457 -1.154 -48.2 -82.5 -37.2
N -5.010 -0.336 -0.872 -9.4 -4.7 -3.1
O -6.205 -0.456 -1.120 1.3 1.5 0.8
O -4.488 0.673 -0.400 2.3 -1.6 -0.3
C 0.756 0.166 -0.031 -0.5 -0.2 -0.1
C 1.737 0.617 -0.908 0.2 0.2 0.1
C 2.658 1.578 -0.507 -0.3 0.0 0.0
C 2.617 2.119 0.777 -0.3 -0.1 0.0
C 3.588 3.185 1.196 0.2 0.0 -0.4
C 1.631 1.663 1.651 -0.5 -0.6 0.0
C 0.710 0.700 1.256 0.9 0.8 0.2
H 0.162 -3.477 -1.263 0.1 0.0 -0.3
H 0.111 -4.233 0.422 0.0 0.0 0.1
H -0.244 -2.028 1.412 0.0 0.1 0.2
H -0.054 -1.120 -1.523 0.0 0.0 0.0
H -2.294 -2.327 -1.175 0.1 0.1 0.1
H -4.857 -2.563 -1.658 56.3 91.5 41.6
H 1.785 0.213 -1.911 0.0 0.0 0.0
H 3.415 1.914 -1.203 0.2 0.0 -0.2
H 3.218 4.173 0.921 0.0 -0.1 0.1
H 4.554 3.048 0.713 -0.2 0.0 0.2
H 3.739 3.175 2.274 0.1 0.1 0.2
H 1.581 2.066 2.654 0.0 0.1 -0.1
H -0.050 0.372 1.953 -0.1 -0.1 0.0

C#CCC/C(O)=C/SC

19
positions, forces
C -0.735 2.006 -1.783 0.1 2.2 0.5
C -0.738 0.814 -1.958 -3.1 -6.2 -3.3
C -0.757 -0.637 -2.130 -53.1 -16.3 -51.2
C -1.074 -1.375 -0.821 -4.1 -0.7 -3.1
C -0.030 -1.141 0.217 0.8 0.8 0.1
O 1.189 -1.579 -0.170 -0.2 -0.1 -0.6
C -0.260 -0.547 1.399 0.4 -0.2 -0.5
S 1.046 -0.331 2.552 -0.1 0.2 -0.1
C 1.436 1.416 2.274 0.2 -0.2 0.3
H -0.730 3.058 -1.640 0.2 -0.2 0.0
H 0.211 -0.970 -2.504 -3.1 -1.0 -3.4
H -1.654 -0.953 -3.029 61.8 21.8 61.1
H -1.127 -2.445 -1.031 0.0 0.2 0.1
H -2.039 -1.053 -0.434 0.4 -0.3 -0.2
H 1.798 -1.380 0.560 0.4 0.1 0.4
H -1.254 -0.211 1.650 -0.3 0.1 0.1
H 2.274 1.661 2.924 -0.3 0.0 -0.3
H 1.711 1.583 1.237 0.0 0.0 0.0
H 0.583 2.035 2.538 -0.1 0.0 0.0

OCC[C@@H]1C[C@H]1/C=C\C(F)(F)F

23
positions, forces
O 1.657 -0.627 -2.319 0.0 0.4 0.0
C 2.186 -0.408 -1.018 -0.8 0.4 0.4
C 1.899 0.996 -0.507 1.4 -0.3 2.5
C 0.426 1.306 -0.481 62.0 -17.1 130.3
C -0.179 2.096 0.631 0.8 -0.5 1.5
C -0.437 0.607 0.553 0.7 -0.2 1.7
C -1.765 0.142 0.141 0.2 -0.1 -0.3
C -2.319 -1.043 0.412 0.0 0.0 -0.1
C -1.633 -2.104 1.207 -0.6 0.1 0.2
F -2.369 -3.220 1.246 0.3 0.4 0.0
F -0.436 -2.440 0.692 0.0 -0.3 0.0
F -1.404 -1.739 2.479 0.1 -0.1 -0.2
H 0.722 -0.818 -2.229 -0.2 -0.2 0.0
H 3.259 -0.563 -1.098 0.7 -0.1 -0.1
H 1.789 -1.147 -0.317 0.0 0.0 -0.1
H 2.413 1.723 -1.139 -0.1 0.1 -0.1
H 2.311 1.091 0.502 0.3 -0.2 -0.5
H 0.019 1.417 -1.335 -64.5 17.6 -134.8
H 0.474 2.432 1.423 -0.4 0.0 -0.1
H -1.005 2.755 0.408 0.1 -0.2 -0.3
H 0.095 -0.006 1.266 -0.2 0.2 -0.1
H -2.343 0.835 -0.461 -0.1 0.1 0.0
H -3.304 -1.301 0.058 0.0 0.0 0.1

C[S@@](=O)[C@@H](O)CCCO

21
positions, forces
C 2.139 -1.226 1.403 -0.2 -0.6 -0.3
S 0.835 -0.374 2.292 0.3 0.5 0.3
O 1.461 0.880 2.814 -0.3 -0.5 -0.2
C -0.099 0.276 0.846 0.4 0.6 0.0
O 0.707 1.280 0.289 -0.3 -0.4 0.1
C -0.471 -0.782 -0.168 1.9 -0.1 -1.2
C -1.608 -0.394 -1.116 64.9 -19.2 -42.2
C -1.306 0.750 -2.075 1.4 -0.7 -1.6
O -1.324 2.023 -1.464 -0.1 0.2 0.7
H 2.901 -1.451 2.144 0.0 0.0 0.1
H 2.538 -0.564 0.638 0.1 0.2 -0.1
H 1.753 -2.148 0.974 0.1 0.3 0.1
H -0.992 0.706 1.311 -0.2 0.2 0.1
H 1.140 1.713 1.050 -0.1 0.0 -0.1
H 0.422 -1.033 -0.743 -0.1 -0.2 0.3
H -0.771 -1.679 0.381 -0.1 -0.3 0.1
H -1.856 -1.276 -1.710 1.3 -0.3 -0.9
H -2.428 -0.155 -0.587 -69.0 20.3 44.9
H -2.080 0.777 -2.841 0.1 -0.1 0.0
H -0.350 0.571 -2.578 -0.1 0.3 -0.3
H -0.541 2.088 -0.907 0.0 -0.1 -0.1

COC(=O)/C=C/C(=O)OCO

19
positions, forces
C 2.316 -3.207 -1.924 -43.9 -30.6 -16.7
O 1.868 -2.352 -0.865 0.5 -2.8 -2.7
C 0.898 -1.498 -1.221 -0.6 0.5 -0.4
O 0.425 -1.438 -2.328 0.0 0.3 0.5
C 0.499 -0.650 -0.073 -0.5 0.1 -0.7
C -0.452 0.272 -0.223 -0.1 0.5 0.3
C -0.849 1.127 0.918 0.1 -0.2 0.3
O -0.359 1.081 2.024 -0.1 0.0 -0.5
O -1.827 1.974 0.575 0.4 -0.2 -0.1
C -2.264 2.822 1.657 -0.1 -0.2 0.1
O -1.295 3.725 2.034 0.1 -0.1 0.3
H 1.408 -3.874 -2.326 47.8 34.6 20.5
H 3.090 -3.829 -1.489 -1.8 -1.0 -0.3
H 2.711 -2.612 -2.743 -2.0 -1.1 -0.9
H 0.994 -0.794 0.876 0.3 0.0 0.3
H -0.947 0.418 -1.173 0.1 -0.1 0.0
H -2.568 2.172 2.476 -0.1 0.1 -0.1
H -3.103 3.371 1.248 0.1 0.1 0.0
H -0.629 3.230 2.522 -0.1 0.2 -0.1